Computed geometry (isolated molecules, Å, at the energy minimum)

41
C14H22FN3O
H -2.30 1.89 -2.10
H 2.83 1.07 1.23
C -1.46 -1.09 2.47
N -1.55 -0.21 1.32
C 0.36 1.84 1.81
N -1.71 -0.00 -1.44
H -1.10 -1.54 -2.80
C -0.32 -0.18 0.57
C -0.40 -0.54 3.42
C 0.80 0.62 -1.55
H -0.74 0.42 3.81
H -1.18 -2.12 2.18
N 0.11 2.91 2.17
H 1.57 1.02 3.93
C -0.53 0.53 -0.77
H 0.05 -1.21 0.38
H -2.70 -1.71 -2.06
C -1.68 -1.39 -1.88
C 1.69 -0.85 -3.37
H 2.09 -1.80 -3.69
C -2.27 0.86 -2.46
C 0.93 -0.35 2.72
H -1.71 0.85 -3.40
O 1.91 0.20 3.57
C 1.31 -0.68 -2.10
C 1.86 1.29 -0.68
H -0.26 -1.21 4.27
C 0.77 0.48 1.43
H 1.33 -1.32 2.41
C 2.08 0.56 0.63
H -0.79 1.57 -0.53
H -3.30 0.54 -2.67
F 0.57 1.49 -2.63
H 1.53 2.32 -0.49
H 2.43 -0.46 0.46
H -2.32 -0.44 0.70
H 1.61 -0.06 -4.09
H -1.26 -2.02 -1.10
H -2.42 -1.13 2.97
H 1.40 -1.49 -1.40
H 2.79 1.34 -1.26
SMILES: C=C[C@]1(F)CC[C@]2(C#N)[C@@H](O)CCN[C@H]2[C@@H]1N(C)C

39
C15H18N2O2S2
N 0.26 -0.58 0.62
H -1.98 1.47 -4.02
C -0.23 0.59 2.72
C -0.25 1.22 5.05
C -2.29 0.55 3.97
H 1.25 1.22 -4.35
C 0.44 1.04 3.86
O 1.34 1.35 1.14
H -1.96 1.89 -2.29
H 0.28 1.56 5.93
C -1.61 0.97 5.11
H 0.51 -2.64 0.88
C 3.04 -1.26 0.47
C 2.38 -0.91 -0.63
S 0.18 -1.80 -1.83
H -0.27 -1.80 2.22
H -2.15 1.12 6.04
H -1.17 -2.13 0.73
O 1.27 -0.48 -5.99
C 0.54 0.48 1.44
C 0.52 0.44 -4.14
C -0.20 -1.86 1.14
S 0.68 1.08 -1.49
C -1.35 1.73 -3.18
N 0.38 -0.56 -4.91
C 0.92 -0.57 -0.70
H -1.48 -1.20 -3.40
H 1.50 1.26 3.78
H 2.56 -1.29 1.44
H -0.83 2.66 -3.41
H 4.09 -1.51 0.43
C -1.05 -0.69 -2.53
C -0.35 0.59 -2.92
H -1.84 -0.48 -1.81
H 1.10 -1.29 -6.47
H -2.13 0.02 1.90
H -3.36 0.37 4.01
H 2.89 -0.88 -1.59
C -1.60 0.35 2.78
SMILES: C=C[C@]1(N(C)C(=O)c2ccccc2)SC[C@](C)(/C=N/O)S1

39
C15H18N2O2S2
C 1.27 1.22 -0.73
H -3.76 -0.67 1.54
H 2.27 0.57 3.56
O -2.40 -3.73 -3.66
C 0.55 0.79 1.58
H 0.63 3.45 0.86
H -2.81 -1.45 -1.68
H 0.69 -1.43 -3.09
C -2.84 -0.90 1.03
C -0.83 -2.33 -1.87
H 2.13 1.62 -0.19
N 0.22 0.87 0.23
H 1.97 5.23 1.93
H -1.28 -4.19 -0.69
H -2.14 -1.36 -3.31
C 2.24 1.59 3.20
C -0.80 -0.07 -0.21
C 3.00 2.59 3.79
H 3.66 2.35 4.61
O 0.13 -0.10 2.29
H -2.57 -1.94 0.90
H 3.50 4.68 3.79
H 0.92 1.97 -1.44
C 2.05 4.21 2.28
H -2.95 -4.36 -4.12
C -1.90 -1.29 -2.26
S -0.13 -1.79 -0.25
C -2.05 0.08 0.61
H -0.12 -2.82 -3.85
H -2.32 1.12 0.78
H 1.59 0.33 -1.27
C 1.40 1.89 2.13
C 0.28 -2.43 -2.92
H 1.08 -3.08 -2.56
S -1.26 0.35 -1.94
C 2.91 3.90 3.33
C 1.30 3.21 1.68
N -2.18 -4.38 -2.43
C -1.46 -3.69 -1.64
SMILES: C=C[C@]1(N(C)C(=O)c2ccccc2)SC[C@](C)(/C=N\O)S1

39
C15H18N2O2S2
C -1.24 -3.23 -1.27
H -1.82 5.09 2.84
S -0.50 -0.61 -1.70
H -0.33 -3.68 -3.82
H 2.83 0.54 -0.32
H 1.62 0.24 -3.13
H -0.90 0.12 2.30
H 3.29 0.92 -2.67
H 1.31 -3.82 -1.69
C -0.36 -0.55 1.65
S 1.46 -2.12 -0.06
H -3.97 -2.30 -1.98
H 1.85 -2.28 -2.41
N 0.45 0.24 0.72
C -1.14 4.25 2.88
C -0.06 2.37 1.83
H 0.26 -1.21 2.25
C 0.43 2.91 4.12
H -1.43 3.67 0.83
C 0.16 1.59 0.57
O 0.15 2.13 -0.51
H -0.82 -3.96 -0.58
C 1.15 -2.74 -1.70
C 2.35 0.48 -2.37
H -1.08 -1.15 1.09
H 1.31 1.27 3.05
C -0.48 -2.63 -3.59
C -0.46 3.98 4.07
N -2.51 -3.21 -1.26
O -3.02 -2.25 -2.14
H -1.48 -2.34 -3.91
C 0.89 -0.43 -0.50
H 0.25 -2.04 -4.15
H 0.97 2.70 5.04
C 0.62 2.10 3.01
C -0.93 3.46 1.76
C -0.29 -2.40 -2.09
H -0.61 4.60 4.94
C 2.10 0.27 -1.08
SMILES: C=C[C@]1(N(C)C(=O)c2ccccc2)SC[C@@](C)(/C=N\O)S1

48
C16H25N5O2
C -2.36 2.23 -3.13
C -1.47 2.08 -0.02
H -2.71 0.25 -2.36
N 4.07 -2.94 4.82
H -3.86 -1.09 0.46
C 3.24 -3.97 4.51
H 4.44 -5.72 4.50
H -3.71 0.75 0.31
N 3.54 -1.87 4.31
C 1.59 -1.41 3.06
H 2.21 0.66 0.87
H -1.07 -0.05 1.97
H 3.57 -5.44 6.00
H -1.75 2.67 -3.92
C -1.90 0.80 -2.84
H 1.72 1.05 -3.50
C -0.97 0.69 -0.44
N 2.42 -2.27 3.71
O -2.62 2.55 -0.71
H -1.76 2.03 1.03
C -0.04 0.28 1.80
H -1.35 3.67 -1.87
C 1.48 1.05 0.16
C 0.85 -0.65 2.49
H 1.28 2.76 -3.60
H 0.21 1.54 -4.29
C -1.98 -0.39 -0.13
C -2.33 3.19 -1.94
H -0.66 2.80 -0.12
C -0.64 0.63 -1.97
H 1.87 0.88 -0.84
O 0.24 1.74 -2.22
H -1.73 0.31 -3.80
C 3.50 -5.38 4.92
H -1.57 -1.40 -0.17
H 2.69 -6.01 4.57
C 0.02 -0.70 -2.32
C 0.89 1.76 -3.47
H 0.31 -0.72 -3.37
H 0.06 1.26 2.29
H 0.88 -0.91 -1.70
H -3.38 2.17 -3.52
N 2.19 -3.58 3.81
H -0.70 -1.50 -2.18
H 1.40 2.13 0.31
H -3.09 3.96 -2.07
C -3.25 -0.23 0.24
N 0.23 0.32 0.37
SMILES: C=C[C@]1(N(C)CC#Cn2nnc(C)n2)COCCC[C@@]1(C)OC

27
C8H14N2O2S
N 2.24 -1.57 0.57
H -0.72 1.33 3.36
C -1.18 -1.42 -0.06
H 2.34 1.35 -1.01
H -2.67 0.64 -2.40
C -1.72 0.32 -1.97
N 0.77 0.05 -0.56
C -1.51 0.89 -0.57
H -2.05 -1.47 0.59
C -0.53 -0.05 0.14
S -1.70 -1.50 -1.80
O 3.25 -0.97 0.92
C -0.37 0.21 1.62
H 1.96 1.30 0.72
H 0.23 -0.53 2.15
C 1.53 1.27 -0.29
H 0.88 2.14 -0.40
O 1.69 -2.46 1.20
H -0.91 0.62 -2.63
H -2.45 0.87 -0.02
H 2.41 -0.86 -1.39
C -0.89 1.23 2.29
C 1.57 -1.09 -0.74
H -1.16 1.92 -0.61
H -0.53 -2.26 0.18
H 1.00 -1.94 -1.10
H -1.49 1.99 1.81
SMILES: C=C[C@]1(N(C)C[N+](=O)[O-])CCSC1